Distorted molecules, calculated positions (Å) and forces (kJ/mol/Å, ±0.9). Atoms in the order of the SMILES, hydrogens last

C#CC/C=N/C(=O)C[N+](=O)[O-]

Energy above the relaxed shape: 34.3 kJ/mol

Positions:
C1 1.004 -4.088 0.036
C2 1.217 -2.903 0.064
C3 1.430 -1.457 0.096
C4 0.128 -0.718 0.052
N5 -0.041 0.258 -0.742
C6 -1.280 0.907 -0.747
O7 -2.315 0.408 -1.106
C8 -1.195 2.385 -0.407
N9 -0.263 2.617 0.731
O10 -0.470 1.860 1.826
O11 0.600 3.466 0.606
H12 0.827 -5.134 0.009
H13 2.053 -1.132 -0.735
H14 1.941 -1.189 1.025
H15 -0.654 -1.039 0.741
H16 -2.174 2.732 -0.092
H17 -0.826 2.957 -1.253

Forces:
C1 0.0 0.1 0.1
C2 0.8 3.5 -0.2
C3 0.3 -2.8 -0.8
C4 -2.5 -0.3 2.4
N5 -0.7 3.2 -2.7
C6 0.1 -8.2 1.3
O7 2.0 2.7 -0.1
C8 -2.4 -15.4 36.7
N9 -24.1 -181.3 310.4
O10 72.0 265.7 -387.7
O11 -50.5 -66.6 37.4
H12 -0.4 -1.7 0.0
H13 0.2 0.0 0.0
H14 -0.1 0.2 0.1
H15 0.3 0.4 0.1
H16 -0.4 -1.3 -0.9
H17 5.4 1.7 4.0

C=C[C@H](N/C=C\F)C(F)(F)F

Energy above the relaxed shape: 760.4 kJ/mol

Positions:
C1 -0.391 2.575 0.358
C2 0.531 1.958 0.649
C3 0.758 0.346 0.356
N4 -0.411 -0.256 -0.486
C5 -0.154 -1.418 -1.374
C6 -1.136 -2.257 -1.848
F7 -2.431 -1.854 -1.274
C8 0.944 -0.583 1.441
F9 2.001 0.139 2.172
F10 1.356 -1.802 1.164
F11 -0.061 -0.576 2.230
H12 -0.638 3.575 0.689
H13 -1.100 2.217 -0.680
H14 1.060 2.131 1.330
H15 1.674 0.245 -0.434
H16 -1.443 0.017 -0.073
H17 0.850 -1.444 -1.762
H18 -1.025 -2.836 -2.407

Forces:
C1 -1514.3 819.7 -875.4
C2 566.2 -1478.0 -311.5
C3 -80.2 68.7 -729.5
N4 -108.5 33.3 57.2
C5 -234.6 140.0 101.9
C6 -246.1 1849.6 1707.9
F7 209.4 -166.2 -164.1
C8 327.9 264.9 189.0
F9 -84.6 -187.9 -34.7
F10 -12.3 44.1 13.7
F11 -146.7 -86.6 138.4
H12 15.7 -6.1 4.7
H13 168.8 84.3 326.4
H14 788.3 301.6 948.1
H15 -174.5 23.1 212.3
H16 346.1 -157.9 -159.1
H17 14.0 -21.4 14.3
H18 165.7 -1525.1 -1439.6

C=CC/C=C\CO[C@H](C=C)[C@@H]1CO1

Energy above the relaxed shape: 53.9 kJ/mol

Positions:
C1 1.541 2.283 1.245
C2 0.967 2.738 0.200
C3 -0.560 2.679 -0.088
C4 -0.723 2.010 -1.451
C5 -1.267 0.782 -1.684
C6 -1.804 -0.160 -0.626
O7 -0.988 -1.361 -0.555
C8 0.339 -1.171 -0.147
C9 1.171 -2.183 -0.723
C10 0.837 -3.125 -1.544
C11 0.468 -1.193 1.371
C12 -0.517 -1.865 2.239
O13 -0.506 -0.442 2.168
H14 0.975 1.713 1.990
H15 2.598 2.393 1.422
H16 1.542 3.327 -0.530
H17 -0.986 2.088 0.690
H18 -0.977 3.620 -0.146
H19 -0.335 2.580 -2.301
H20 -1.310 0.420 -2.729
H21 -2.785 -0.500 -0.943
H22 -1.857 0.319 0.340
H23 0.685 -0.170 -0.486
H24 2.267 -2.118 -0.435
H25 -0.212 -3.185 -1.850
H26 1.503 -3.847 -1.952
H27 1.482 -1.074 1.705
H28 -0.210 -2.267 3.184
H29 -1.371 -2.335 1.747

Forces:
C1 108.1 -181.8 308.7
C2 -232.6 241.6 -325.2
C3 262.6 -249.5 -105.1
C4 -56.5 -86.2 15.0
C5 35.8 79.4 -17.8
C6 82.0 -2.5 -83.8
O7 -92.0 32.1 -10.6
C8 -139.1 197.5 91.6
C9 394.4 7.2 87.8
C10 -209.0 -113.2 -137.3
C11 -89.0 5.0 43.3
C12 3.9 -4.7 -78.3
O13 52.6 -0.6 -62.9
H14 19.5 22.7 -14.6
H15 14.4 2.2 -3.4
H16 -19.1 -35.2 20.7
H17 -57.2 -22.3 53.6
H18 -77.1 203.2 16.2
H19 -17.1 -18.5 21.8
H20 7.1 17.2 72.3
H21 -5.4 -17.0 17.7
H22 -7.7 -0.9 24.8
H23 -2.0 -34.2 12.9
H24 -129.5 1.6 -18.9
H25 39.5 -11.3 2.7
H26 51.6 -26.0 -7.9
H27 28.3 1.0 30.2
H28 10.6 -17.1 28.2
H29 22.8 10.2 18.8

NCCC(=O)CC1CC1

Energy above the relaxed shape: 156.2 kJ/mol

Positions:
N1 0.485 3.113 1.067
C2 -0.889 2.661 1.156
C3 -1.212 1.580 0.153
C4 -0.450 0.236 0.482
O5 0.395 0.056 1.474
C6 -0.587 -0.898 -0.567
C7 0.277 -2.069 -0.360
C8 0.634 -2.993 -1.470
C9 1.714 -2.209 -0.766
H10 0.640 3.958 1.581
H11 1.037 2.326 1.441
H12 -1.134 2.279 2.177
H13 -1.590 3.410 0.940
H14 -2.305 1.321 0.276
H15 -0.969 1.855 -0.851
H16 -0.397 -0.416 -1.530
H17 -1.551 -1.110 -0.625
H18 0.209 -2.492 0.706
H19 0.618 -4.085 -1.202
H20 0.260 -2.755 -2.392
H21 2.485 -2.607 -0.262
H22 2.051 -1.310 -1.463

Forces:
N1 13.8 -117.8 -47.0
C2 15.3 -105.2 94.9
C3 -1.5 -224.3 207.1
C4 357.8 -80.2 232.0
O5 -392.2 134.0 -389.8
C6 370.6 278.2 46.2
C7 72.7 -147.7 334.6
C8 60.5 -269.2 306.4
C9 -198.6 471.2 -515.8
H10 12.3 7.7 35.7
H11 -3.5 94.1 -13.2
H12 2.6 13.0 -58.5
H13 -63.3 154.8 -12.2
H14 94.1 26.4 -48.3
H15 0.0 17.6 -63.9
H16 30.4 4.7 -11.8
H17 -428.0 -135.2 -9.0
H18 -49.5 31.6 -176.0
H19 -15.5 116.4 -52.8
H20 -35.5 57.0 -213.0
H21 195.9 -149.5 198.5
H22 -38.2 -177.4 156.0

Nc1ccc(-c2ccnc(O)c2)cc1

Energy above the relaxed shape: 34.1 kJ/mol

Positions:
N1 -2.944 -2.058 2.759
C2 -2.041 -1.394 1.869
C3 -1.082 -2.095 1.175
C4 -0.130 -1.457 0.354
C5 -0.163 -0.053 0.242
C6 0.807 0.592 -0.643
C7 1.343 1.888 -0.280
C8 2.237 2.504 -1.127
N9 2.649 1.955 -2.301
C10 2.143 0.785 -2.582
O11 2.546 0.250 -3.785
C12 1.247 0.093 -1.822
C13 -1.120 0.681 0.982
C14 -2.074 0.008 1.771
H15 -3.766 -1.525 2.929
H16 -3.106 -2.991 2.540
H17 -1.035 -3.184 1.261
H18 0.598 -2.002 -0.185
H19 1.060 2.368 0.669
H20 2.696 3.433 -0.867
H21 3.157 0.834 -4.173
H22 0.838 -0.837 -2.184
H23 -1.168 1.731 0.932
H24 -2.810 0.585 2.300

Forces:
N1 161.4 201.2 -48.7
C2 -106.3 27.5 102.1
C3 117.7 -80.3 -80.9
C4 -179.3 110.5 108.5
C5 -13.1 -58.5 12.4
C6 38.6 277.2 146.0
C7 -50.1 -64.9 22.0
C8 1.8 -73.5 -30.7
N9 -2.8 70.4 87.9
C10 132.5 45.3 -207.1
O11 -161.8 -139.2 136.7
C12 -96.2 -181.0 -27.0
C13 -29.6 -199.9 21.7
C14 101.2 1.8 -66.9
H15 -51.4 6.6 9.4
H16 -41.8 -155.2 -38.5
H17 -8.8 33.1 4.3
H18 55.7 -57.1 -34.4
H19 17.7 -31.2 -55.0
H20 7.5 44.9 6.4
H21 107.6 124.7 -51.1
H22 13.3 -10.5 -16.0
H23 4.3 102.9 -18.8
H24 -18.6 5.1 17.7

C=CO[C@H](C=C)P(C)C

Energy above the relaxed shape: 23.1 kJ/mol

Positions:
C1 0.979 -2.244 -1.516
C2 -0.157 -1.981 -0.874
O3 -0.415 -0.815 -0.196
C4 0.524 0.248 -0.313
C5 1.691 0.054 0.665
C6 1.777 -0.834 1.650
P7 -0.338 1.871 0.027
C8 -1.236 1.449 1.588
C9 -1.736 1.727 -1.199
H10 1.018 -3.250 -2.024
H11 1.861 -1.640 -1.585
H12 -0.975 -2.663 -0.826
H13 0.898 0.294 -1.323
H14 2.487 0.841 0.536
H15 0.962 -1.518 1.783
H16 2.605 -0.873 2.315
H17 -1.828 0.581 1.428
H18 -0.532 1.315 2.397
H19 -1.904 2.307 1.859
H20 -2.420 2.549 -1.020
H21 -2.201 0.768 -1.078
H22 -1.299 1.821 -2.177

Forces:
C1 -27.5 -217.3 -93.9
C2 101.0 130.6 19.1
O3 -50.3 -42.1 -17.2
C4 14.3 -61.5 143.9
C5 56.1 167.7 -73.0
C6 -72.7 15.9 -59.2
P7 -15.3 21.0 0.1
C8 -11.4 143.1 -24.9
C9 92.7 22.4 81.7
H10 3.9 125.7 57.2
H11 2.3 28.6 14.1
H12 -38.9 -21.7 7.5
H13 19.6 5.7 -50.7
H14 -71.6 -93.2 11.9
H15 -11.8 -36.8 14.0
H16 46.3 2.3 31.6
H17 -47.0 -77.8 8.0
H18 14.4 -14.1 15.1
H19 54.8 -65.3 -28.8
H20 -16.1 1.0 -3.9
H21 -43.3 -38.8 -5.2
H22 0.4 4.2 -47.7

O=C(/C=C\CO)c1ccc([N+](=O)[O-])cc1

Energy above the relaxed shape: 155.5 kJ/mol

Positions:
O1 0.099 -2.142 0.049
C2 -0.166 -1.010 0.508
C3 -0.715 -0.815 1.905
C4 -1.511 -1.629 2.528
C5 -2.056 -2.895 2.027
O6 -0.961 -3.905 1.989
C7 0.375 0.113 -0.275
C8 1.149 -0.105 -1.394
C9 1.589 0.962 -2.184
C10 1.223 2.279 -1.872
N11 1.625 3.320 -2.743
O12 1.255 4.421 -2.433
O13 2.451 3.080 -3.695
C14 0.382 2.446 -0.825
C15 -0.017 1.475 -0.005
H16 -0.333 0.141 2.324
H17 -1.861 -1.305 3.494
H18 -2.860 -3.206 2.559
H19 -2.345 -2.729 0.893
H20 -0.391 -3.641 1.373
H21 1.464 -1.095 -1.567
H22 2.307 0.787 -2.924
H23 0.141 3.555 -0.637
H24 -0.774 1.748 0.815

Forces:
O1 -103.0 102.0 76.4
C2 145.3 -235.3 34.9
C3 215.8 251.5 -235.9
C4 -141.0 -26.7 158.4
C5 356.6 -3.8 -501.4
O6 -519.2 -110.3 457.5
C7 -155.9 254.6 40.6
C8 33.7 96.6 9.8
C9 -15.6 18.5 108.0
C10 43.8 -382.7 -121.1
N11 274.2 10.4 -170.5
O12 -47.1 136.7 -20.9
O13 -204.3 15.7 196.7
C14 -32.4 548.8 32.1
C15 -176.5 -244.2 208.1
H16 -59.6 -82.6 7.1
H17 10.7 -6.7 37.1
H18 -196.9 -136.3 152.4
H19 12.9 -36.4 211.1
H20 333.3 190.3 -390.7
H21 29.8 -88.1 -46.6
H22 60.0 -19.7 -116.0
H23 -5.2 -187.8 -7.5
H24 140.5 -64.7 -119.6

CP(C)CC(=O)OC(=O)CBr

Energy above the relaxed shape: 126.8 kJ/mol

Positions:
C1 0.623 1.323 -2.386
P2 -0.144 -0.325 -2.412
C3 -1.764 0.104 -1.642
C4 0.614 -1.114 -0.873
C5 0.597 -0.356 0.339
O6 1.367 0.685 0.721
O7 -0.498 -0.596 1.072
C8 -0.621 -0.165 2.398
O9 -1.744 0.172 2.761
C10 0.536 -0.296 3.294
Br11 1.453 -2.019 3.166
H12 0.531 1.852 -1.386
H13 1.696 1.183 -2.581
H14 0.213 1.950 -3.133
H15 -2.349 0.684 -2.444
H16 -2.366 -0.770 -1.462
H17 -1.765 0.650 -0.727
H18 0.274 -2.084 -0.740
H19 1.718 -1.303 -1.220
H20 0.301 -0.104 4.290
H21 1.244 0.524 2.982

Forces:
C1 103.5 1.6 198.1
P2 -80.6 -3.9 105.5
C3 -111.7 50.3 -230.6
C4 389.8 37.6 -245.7
C5 306.9 642.7 305.4
O6 -321.9 -524.2 -232.5
O7 -34.9 -40.9 65.6
C8 -331.2 4.8 11.7
O9 252.5 -51.5 -74.2
C10 213.7 101.9 -139.9
Br11 -28.0 50.3 -2.8
H12 7.3 -67.2 -105.5
H13 -25.3 19.4 -1.9
H14 -46.6 47.2 -85.0
H15 77.3 -57.1 117.0
H16 -8.1 -57.8 -1.4
H17 35.5 63.3 52.6
H18 -120.4 -161.4 26.5
H19 -167.1 65.0 79.3
H20 -75.9 -10.6 141.0
H21 -34.9 -109.6 16.9